# Tautomers, computed (gas phase, 298.15 K, ±0.5 kcal/mol)

tautomer A: tautomer B | ΔH (A to B) (kcal/mol) | ΔG (A to B) (kcal/mol)
C#CN1CC(C#N)C=C1O: C#CN1CC(C#N)CC1=O | -22.6 | -22.5
CC(O)=NCNC(O)=CN(C)C: CC(=O)NCNC(=O)CN(C)C | -38.0 | -38.4
C=C(O)NCN=C(O)CN(C)C: CC(=O)NCNC(=O)CN(C)C | -40.8 | -42.1
CC(=O)NCNC(O)=CN(C)C: CC(=O)NCNC(=O)CN(C)C | -22.9 | -22.8
CC(O)=NCN=C(O)CN(C)C: CC(=O)NCNC(=O)CN(C)C | -29.8 | -30.2